Vibrations of COc1ccc(/C=C/C=C\C=C/B(O)O)cc1, C13H15BO3 (computed, isolated molecules, harmonic)

Vibrational wavenumbers, cm⁻¹: 17, 29, 36, 39, 68, 107, 116, 145, 150, 190, 253, 260, 264, 286, 309, 360, 388, 417, 446, 450, 470, 514, 532, 567, 582, 585, 649, 660, 713, 729, 779, 780, 790, 818, 830, 845, 868, 880, 947, 970, 977, 1009, 1012, 1019, 1028, 1030, 1046, 1082, 1129, 1152, 1183, 1196, 1214, 1227, 1244, 1277, 1286, 1304, 1318, 1335, 1345, 1352, 1405, 1432, 1454, 1479, 1488, 1507, 1517, 1552, 1601, 1623, 1650, 1661, 1669, 3022, 3091, 3111, 3137, 3149, 3153, 3160, 3175, 3181, 3191, 3208, 3216, 3220, 3850, 3896
Zero-point energy: 7.030 eV
Entropy at 298.15 K (vibrations below 60 cm^-1 counted as 60): 554.5 J/(mol K)
Rotational constants (GHz): 2.067, 0.109, 0.104